Enthalpies of isomers, computed (isolated molecules, 298.15 K)

C20H29NO2 (±0.3 kcal/mol)

isomer	enthalpy above the lowest of these (kcal/mol)
O/N=C/[C@@H]1CC[C@@H]2CCCO[C@@H]2CC[C@H]1CCc1ccccc1	2.6
O/N=C/[C@@H]1CC[C@H]2CCCO[C@H]2CC[C@H]1CCc1ccccc1	1.6
O/N=C\[C@@H]1CC[C@@H]2CCCO[C@@H]2CC[C@@H]1CCc1ccccc1	0.2
O/N=C/[C@@H]1CC[C@@H]2CCCO[C@H]2CC[C@H]1CCc1ccccc1	0.0

C10H16 (±0.5 kcal/mol)

isomer	enthalpy above the lowest of these (kcal/mol)
C=CCC[C@@H](C=C)CC=C	7.1
C=CC(C=C)C[C@@H](C)C=C	5.7
C=C(/C=C/CC)C1CCC1	3.8
C=CC/C=C/C(=C)C(C)C	0.0

C9H16O3 (±0.2 kcal/mol)

isomer	enthalpy above the lowest of these (kcal/mol)
C=C[C@@H](OC)OC/C=C\CCO	0.8
C=C[C@@H](OC)OC/C=C/CCO	0.0

C9H16 (±0.19 kcal/mol)

isomer	enthalpy above the lowest of these (kcal/mol)
CC(C)C/C=C\C1CC1	0.8
CC(C)C/C=C/C1CC1	0.0

C13H22 (±0.2 kcal/mol)

isomer	enthalpy above the lowest of these (kcal/mol)
CC#C[C@H]1CC[C@@H](C(C)(C)C)CC1	0.1
CC#C[C@H]1CC[C@H](C(C)(C)C)CC1	0.0

C7H15PS (±0.4 kcal/mol)

isomer	enthalpy above the lowest of these (kcal/mol)
CP(C)CSCC1CC1	26.4
CP(C)[C@@H]1CCCCS1	0.8
C[C@@H]1CCS[C@H]1P(C)C	0.0